**Computed conformers (gas phase, atoms numbered as in the SMILES, hydrogens last, ±0.4 kJ/mol)**

COc1c[nH]c(C(C)(C)C)n1

conformer,shape,ΔE (kJ/mol)
1,C1-O2-C3-C4 180°; N5-C6-C7-C8 -180°,0.0
2,C1-O2-C3-C4 0°; N5-C6-C7-C8 -180°,3.4

COc1c[nH]c(C(C)=O)n1

conformer,shape,ΔE (kJ/mol)
1,C1-O2-C3-C4 180°; N5-C6-C7-C8 -180°,0.0
2,C1-O2-C3-C4 0°; N5-C6-C7-C8 -179°,6.2
3,C1-O2-C3-C4 -180°; N5-C6-C7-C8 0°,30.2

COc1c[nH]c(C(C)C)n1

conformer,shape,ΔE (kJ/mol)
1,C1-O2-C3-C4 -180°; N5-C6-C7-C8 -119°,0.0
2,C1-O2-C3-C4 179°; N5-C6-C7-C8 -62°,2.6
3,C1-O2-C3-C4 0°; N5-C6-C7-C8 119°,3.5
4,C1-O2-C3-C4 0°; N5-C6-C7-C8 -62°,6.1

COc1c[nH]c(CN)n1

conformer,shape,ΔE (kJ/mol)
1,C1-O2-C3-C4 -178°; N5-C6-C7-N8 26°; C6-C7-N8-H17 76°,0.0
2,C1-O2-C3-C4 0°; N5-C6-C7-N8 -25°; C6-C7-N8-H17 165°,3.5
3,C1-O2-C3-C4 178°; N5-C6-C7-N8 131°; C6-C7-N8-H17 -58°,8.3
4,C1-O2-C3-C4 -179°; N5-C6-C7-N8 -180°; C6-C7-N8-H17 -58°,9.6
5,C1-O2-C3-C4 0°; N5-C6-C7-N8 180°; C6-C7-N8-H17 -56°,12.1